## Bonds broken and formed (calculated, isolated molecules, 298.15 K, bond dissociation enthalpies in kJ/mol, machine-learned potential, ±2 kJ/mol)

CC(C)C=[N+](C)[O-] + ClCl → CC(C)Cl + C[N+]([O-])=CCl: ΔH -75.2 kJ/mol
  broken: C-C in CC(C)C=[N+](C)[O-] 442.1, Cl-Cl in ClCl 242.0
  formed: C-Cl in CC(C)Cl 356.8, C-Cl in C[N+]([O-])=CCl 402.5

CC=[N+](C)[O-] + ClCl → Cl + CC=[N+]([O-])CCl: ΔH -101.7 kJ/mol
  broken: H-C in CC=[N+](C)[O-] 398.3, Cl-Cl in ClCl 242.0
  formed: H-Cl in Cl 431.1, C-Cl in CC=[N+]([O-])CCl 310.9

C[N+]([O-])=CC(N)=O + OO → C[N+]([O-])=CC(=O)O + NO: ΔH -93.3 kJ/mol
  broken: C-N in C[N+]([O-])=CC(N)=O 435.8, O-O in OO 209.5
  formed: C-O in C[N+]([O-])=CC(=O)O 472.7, N-O in NO 265.9